Geometry (calculated, isolated molecules, Å, at the energy minimum)

C/N=C(\Cc1cccs1)C(C)(C)C, C11H17NS:

30
C11H17NS
C 1.069 1.104 0.763
H 2.176 -0.302 2.033
N 0.986 0.451 -1.556
H 1.486 3.195 1.003
C -0.136 1.166 1.708
C 0.773 -0.470 -2.655
C 0.814 0.091 -0.348
C -2.014 -0.763 -0.754
H 0.074 1.872 2.512
H 2.190 2.495 -0.467
C -3.341 -1.271 -0.652
S -1.874 -2.826 0.735
H 0.448 -1.474 -2.379
H 0.667 -1.467 1.121
H 0.468 2.831 -0.400
C -1.103 -1.504 -0.055
H -0.361 0.201 2.162
H 2.524 1.397 2.331
C 1.320 2.492 0.186
H 1.697 -0.537 -3.228
H -4.198 -0.823 -1.131
H -1.744 0.120 -1.315
H -1.028 1.505 1.181
C 0.380 -1.302 0.084
H 0.021 -0.040 -3.317
C 2.311 0.666 1.550
H 0.914 -2.051 -0.504
H -4.283 -2.975 0.372
C -3.414 -2.389 0.124
H 3.179 0.605 0.894

Rotational constants (GHz): 1.175, 0.449, 0.404

CCCOc1[nH]cnc1CCO, C8H14N2O2:

26
C8H14N2O2
C 0.464 -2.205 -1.282
C -0.660 -0.070 0.430
C 0.055 1.074 0.649
H -0.995 -1.234 -2.543
H 1.055 -1.946 -0.401
N -0.725 -0.728 1.637
H 1.424 2.049 -0.676
H 0.288 -0.161 -1.959
H -1.130 -3.239 -0.239
O -1.269 -0.582 -0.662
C -0.390 -3.435 -1.014
C 0.292 3.543 0.347
O 1.268 3.739 1.348
H -0.718 3.670 0.752
H -0.930 -3.734 -1.912
C -0.356 -1.000 -1.694
H 0.221 -4.277 -0.693
H -1.210 -1.591 1.802
H -0.272 2.118 -1.163
C -0.067 0.041 2.542
C 0.403 2.169 -0.305
H 0.453 4.318 -0.400
H 1.177 -2.408 -2.084
N 0.423 1.121 1.985
H 0.018 -0.225 3.580
H 1.181 2.990 1.954

Rotational constants (GHz): 1.791, 0.534, 0.454

CN(C)[C@H](Br)Cc1ccc(N)cc1, C10H15BrN2:

28
C10H15BrN2
C 3.148 0.733 0.248
C -2.468 -2.634 -0.467
C -3.507 -0.670 -1.401
H 2.317 -1.148 -0.338
H -3.528 0.416 -1.346
Br -0.335 -0.822 -2.382
H 3.648 3.851 1.062
N 3.958 2.896 0.997
H -0.343 1.535 1.655
H 4.689 2.802 0.311
C 1.647 2.246 1.352
H -4.484 -1.055 -1.119
H -3.474 -3.010 -0.292
H 4.131 0.502 -0.142
H -0.819 -0.983 1.459
H -2.100 -3.030 -1.420
C 2.125 -0.200 0.147
C -0.268 -0.926 0.516
H 1.457 3.197 1.834
C 0.853 0.067 0.644
H 0.131 -1.915 0.302
C -1.282 -0.532 -0.546
H -1.827 -2.990 0.334
C 0.635 1.303 1.250
N -2.509 -1.183 -0.479
C 2.919 1.972 0.847
H -1.427 0.542 -0.590
H -3.287 -0.963 -2.434

Rotational constants (GHz): 1.187, 0.303, 0.272